Bonds broken and formed (calculated, isolated molecules, 298.15 K, bond dissociation enthalpies in kJ/mol, ±2 kJ/mol):

C#CC1CCCCC1C(N)=O + CCl → C#CC + NC(=O)C1CCCCC1Cl
Broken: C-C in C#CC1CCCCC1C(N)=O 523.1, C-Cl in CCl 349.7
Formed: C-C in C#CC 528.0, C-Cl in NC(=O)C1CCCCC1Cl 363.0
ΔH = 872.8 - 891.0 = -18.2 kJ/mol

CC(=O)OCC(C)(C)S(C)(=O)=O + S → CC(=O)S + CC(C)(CO)S(C)(=O)=O
Broken: C-O in CC(=O)OCC(C)(C)S(C)(=O)=O 417.2, S-H in S 380.5
Formed: C-S in CC(=O)S 310.1, O-H in CC(C)(CO)S(C)(=O)=O 444.9
ΔH = 797.7 - 755.0 = 42.7 kJ/mol

CC(=O)OC1CC(N(C)C)C(=O)O1 + BrBr → CN(C)C1CC(Br)OC1=O + CC(=O)OBr
Broken: C-O in CC(=O)OC1CC(N(C)C)C(=O)O1 382.4, Br-Br in BrBr 192.5
Formed: C-Br in CN(C)C1CC(Br)OC1=O 287.7, O-Br in CC(=O)OBr 177.8
ΔH = 574.9 - 465.5 = 109.4 kJ/mol